## Bond dissociation enthalpy by substituent (computed, gas phase, 298.15 K, ±0.5 kcal/mol)

substituent: molecule | product | bond dissociation enthalpy (kcal/mol)
- 4-cyanophenyl: N#Cc1ccc(CCC(Cl)CCO)cc1 | [CH2]c1ccc(C#N)cc1 + [CH2]C(Cl)CCO | 77.1
- dihydroxyboryl: OCCC(Cl)CCB(O)O | [CH2]C(Cl)CCO + [CH2]B(O)O | 85.6
- hydroxy: OCCC(Cl)CCO | [CH2]O + [CH2]C(Cl)CCO | 86.5
- H: CCC(Cl)CCO | [CH3] + [CH2]C(Cl)CCO | 89.8
- benzyl: OCCC(Cl)CCCc1ccccc1 | [CH2]C(Cl)CCO + [CH2]Cc1ccccc1 | 89.9

- 2-furyl: C=CC(=O)OCc1ccco1 | C=CC(=O)O[CH]c1ccco1 + [H] | 86.4
- formyl: C=CC(=O)OCC=O | C=CC(=O)O[CH]C=O + [H] | 88.0
- chloromethyl: C=CC(=O)OCCCl | C=CC(=O)O[CH]CCl + [H] | 96.2
- ethyl: C=CC(=O)OCCC | C=CC(=O)O[CH]CC + [H] | 97.8
- acetoxy: C=CC(=O)OCOC(C)=O | C=CC(=O)O[CH]OC(C)=O + [H] | 100.2